Computed vibrations (isolated molecules, harmonic)

C[C@@H](C[N+](=O)[O-])C(=O)O, C4H7NO4

Vibrational wavenumbers, cm⁻¹: 36, 46, 68, 151, 213, 235, 307, 340, 441, 500, 586, 617, 662, 743, 747, 851, 921, 935, 961, 1093, 1140, 1146, 1189, 1253, 1295, 1342, 1370, 1409, 1423, 1431, 1482, 1506, 1518, 1614, 1811, 3050, 3077, 3115, 3128, 3153, 3188, 3771
Zero-point energy: 77.0 kcal/mol
Entropy at 298.15 K (vibrations below 60 cm^-1 counted as 60): 402.5 J/(mol K)
Rotational constants (GHz): 3.479, 0.908, 0.851

CS(=O)(=O)CCCCCC(=O)O, C7H14O4S

Vibrational wavenumbers, cm⁻¹: 10, 54, 73, 89, 125, 161, 178, 206, 230, 253, 281, 303, 345, 401, 436, 454, 496, 543, 569, 620, 672, 723, 749, 763, 819, 847, 886, 932, 957, 980, 988, 1031, 1072, 1096, 1106, 1144, 1166, 1185, 1222, 1250, 1287, 1318, 1335, 1350, 1360, 1362, 1375, 1377, 1414, 1424, 1451, 1464, 1473, 1486, 1500, 1503, 1517, 1804, 3033, 3041, 3048, 3055, 3058, 3076, 3084, 3095, 3110, 3116, 3139, 3162, 3176, 3767
Zero-point energy: 136.1 kcal/mol
Entropy at 298.15 K (vibrations below 60 cm^-1 counted as 60): 481.3 J/(mol K)
Rotational constants (GHz): 1.403, 0.491, 0.433

NC(=O)[C@@H]1C[C@@H](CSc2cnoc2)[C@@H]2SCCC[C@H]21, C13H18N2O2S2

Vibrational wavenumbers, cm⁻¹: 26, 35, 47, 55, 70, 90, 99, 110, 170, 171, 194, 243, 271, 284, 290, 310, 340, 343, 369, 397, 421, 444, 467, 481, 550, 588, 598, 612, 659, 673, 691, 740, 759, 785, 820, 840, 860, 866, 884, 887, 904, 919, 934, 941, 973, 992, 1011, 1043, 1048, 1068, 1082, 1092, 1110, 1128, 1143, 1153, 1160, 1164, 1171, 1202, 1215, 1230, 1257, 1262, 1276, 1289, 1295, 1298, 1321, 1324, 1340, 1341, 1354, 1369, 1384, 1398, 1411, 1427, 1467, 1469, 1473, 1484, 1487, 1496, 1601, 1628, 1756, 2984, 3008, 3023, 3032, 3036, 3037, 3040, 3048, 3058, 3064, 3082, 3102, 3108, 3138, 3220, 3274, 3603, 3744
Zero-point energy: 190.2 kcal/mol
Entropy at 298.15 K (vibrations below 60 cm^-1 counted as 60): 580.5 J/(mol K)
Rotational constants (GHz): 0.436, 0.214, 0.177